Distorted molecules: calculated positions (pm), displacements from the relaxed shape (pm), forces (nN, ±0.014) and work on the way back, half of force times distance (zJ); atoms in the order of the SMILES, hydrogens last

## CO/C=C\[C@H](C=O)S(C)(=O)=O

atom x y z dx dy dz Fx Fy Fz work
C1 -145.9 -306.2 50.7 0.0 0.0 0.0 -0.009 -0.038 0.000 0
O2 -132.8 -165.5 64.0 0.0 0.0 0.0 -0.002 0.049 0.030 0
C3 -134.7 -97.8 -52.7 0.0 0.0 0.0 -0.005 -0.058 0.024 0
C4 -86.4 26.1 -62.8 0.0 0.0 0.0 -0.060 -0.126 -0.167 0
C5 -21.8 95.3 52.1 0.0 0.0 0.0 -0.662 1.530 -0.980 0
C6 -41.2 246.0 52.7 0.0 0.0 0.0 -2.616 5.457 -10.035 0
O7 -74.6 327.6 -77.0 -7.6 18.9 -29.9 3.232 -7.752 12.180 268
S8 156.7 65.8 58.2 0.0 0.0 0.0 0.697 0.159 -0.099 0
C9 213.0 115.8 -101.3 0.0 0.0 0.0 -0.013 0.065 -0.023 0
O10 209.3 157.2 155.8 0.0 0.0 0.0 -0.118 -0.090 -0.006 0
O11 179.4 -74.8 71.8 0.0 0.0 0.0 -0.162 0.017 0.053 0
H12 -153.7 -346.3 151.1 0.0 0.0 0.0 0.000 0.001 -0.017 0
H13 -58.2 -348.0 1.3 0.0 0.0 0.0 0.008 0.003 0.013 0
H14 -235.7 -331.4 -5.9 0.0 0.0 0.0 0.007 0.006 0.006 0
H15 -181.0 -148.3 -136.8 0.0 0.0 0.0 0.027 0.035 0.021 0
H16 -96.5 79.5 -155.9 0.0 0.0 0.0 0.028 0.067 0.042 0
H17 -53.4 53.7 148.0 0.0 0.0 0.0 -0.075 0.120 0.093 0
H18 -26.9 295.3 149.7 0.0 0.0 0.0 -0.217 0.625 -1.172 0
H19 321.4 108.9 -96.7 0.0 0.0 0.0 -0.017 -0.021 0.023 0
H20 182.1 218.3 -120.4 0.0 0.0 0.0 -0.030 -0.034 0.032 0
H21 173.3 47.6 -175.8 0.0 0.0 0.0 -0.013 -0.013 -0.016 0

Sum of the work: 268 zJ. Energy above the relaxed shape: 402 zJ

## O=C=C(C[SiH3])B(O)O

atom x y z dx dy dz Fx Fy Fz work
O1 300.0 42.2 -75.5 6.2 15.0 15.8 0.896 -1.016 -1.392 16
C2 197.0 -8.5 -71.7 9.6 -7.8 -18.0 -5.974 1.395 5.447 83
C3 60.0 -31.2 -28.2 -5.8 3.8 -11.3 13.029 4.339 8.072 75
C4 24.4 -20.0 125.9 5.8 -3.6 -0.9 -4.771 -5.276 -6.486 1
Si5 -54.2 131.9 134.0 14.2 -16.8 -13.0 -4.266 10.153 2.022 129
B6 -19.0 -67.0 -131.1 7.3 26.6 -4.6 -12.749 -10.370 -4.041 175
O7 22.3 -124.9 -246.1 15.8 -15.8 12.5 -3.928 -0.572 -0.333 29
O8 -162.3 -129.6 -81.3 -12.2 4.0 5.0 8.281 7.130 3.220 28
H9 84.3 -21.8 205.7 -17.6 1.0 8.9 5.557 -1.034 3.681 33
H10 -61.4 -93.8 149.2 -11.6 3.8 -1.8 2.322 1.154 -1.063 10
H11 38.5 265.5 111.7 9.1 8.7 -11.4 -1.436 -2.975 -0.011 19
H12 -182.3 148.3 56.3 -5.0 -11.8 8.1 1.250 -0.379 -0.369 2
H13 -114.2 162.4 273.3 9.6 -0.7 -9.9 1.037 -0.735 -0.935 -10
H14 92.6 -87.7 -290.8 -1.2 -9.1 -7.4 3.481 1.640 -2.220 1
H15 -197.2 -175.0 -149.8 4.2 -6.4 9.6 -2.732 -3.457 -5.592 22

Sum of the work: 614 zJ. Energy above the relaxed shape: 667 zJ

## C=C[C@H](S/C=C/P(C)C)C(N)=O

atom x y z dx dy dz Fx Fy Fz work
C1 238.3 229.3 105.4 -7.8 -3.4 6.4 6.639 -3.514 2.254 13
C2 174.6 263.5 -1.4 5.2 -0.7 3.7 2.198 -4.762 -3.161 -2
C3 172.1 181.6 -128.7 5.4 -9.5 7.5 0.906 4.520 -4.984 38
S4 6.3 140.6 -156.4 7.2 12.2 16.5 -3.275 -1.736 0.109 21
C5 -25.7 42.6 -9.4 13.9 3.2 18.0 -3.554 -1.784 -5.790 80
C6 -123.8 -55.8 -29.2 6.5 3.4 -4.6 1.842 1.346 5.874 5
P7 -183.3 -142.3 122.2 -5.5 -5.7 -10.2 3.850 20.880 7.422 108
C8 -177.0 -285.3 79.9 16.1 25.4 4.5 -3.096 -31.682 -8.311 446
C9 -354.4 -109.9 129.0 2.0 -17.4 -4.4 -6.905 6.656 0.467 66
C10 270.1 65.3 -156.6 -10.2 -24.4 -7.4 16.138 56.737 -9.865 738
N11 265.7 -37.1 -130.0 13.1 2.0 -12.5 -7.657 -49.731 11.123 169
O12 395.1 129.6 -176.5 3.8 1.8 4.1 -7.071 -4.306 0.189 17
H13 332.4 155.5 109.7 16.3 5.3 13.8 -4.191 2.049 -0.544 32
H14 228.5 288.9 190.3 -13.2 -2.1 0.5 -0.159 1.329 2.223 0
H15 113.9 344.9 -2.4 13.2 -2.8 -3.6 -3.023 3.298 -0.223 24
H16 186.0 270.2 -214.6 2.9 7.3 2.0 0.288 -4.272 2.921 12
H17 37.7 81.2 70.3 26.8 9.5 7.1 -1.249 -1.344 1.064 19
H18 -183.2 -102.5 -107.4 -4.4 -12.2 9.5 1.149 1.692 -1.860 22
H19 -89.1 -368.3 65.0 5.2 -16.8 10.3 -2.154 4.804 0.194 45
H20 -233.1 -364.5 158.5 5.4 5.8 4.0 1.456 3.832 -2.567 -10
H21 -258.6 -318.1 -29.6 -4.1 0.7 -15.2 3.411 1.352 3.981 37
H22 -406.0 -149.8 227.8 -0.1 -4.0 13.1 1.340 0.323 -4.004 27
H23 -375.9 11.7 145.8 -8.9 -2.6 -5.5 1.781 -4.478 -0.197 2
H24 -412.5 -111.5 25.5 -7.2 6.6 -13.8 1.331 -1.743 3.290 33
H25 334.6 -113.5 -125.6 8.7 -7.4 6.8 -0.126 2.020 -0.545 10
H26 168.2 -68.5 -124.9 10.3 3.2 -14.0 0.130 -1.491 0.937 8

Sum of the work: 1961 zJ. Energy above the relaxed shape: 1790 zJ

## N#Cc1ccc(/C=C(\[SiH3])C2CC2)cc1

atom x y z dx dy dz Fx Fy Fz work
N1 600.3 -133.8 -175.1 7.3 -2.0 -3.4 -11.575 2.627 3.760 51
C2 484.3 -109.0 -134.7 -2.3 4.3 -4.9 11.787 -3.199 -3.126 13
C3 355.4 -90.1 -75.1 0.6 0.2 3.3 0.960 4.397 -4.593 7
C4 301.8 -171.2 15.0 -1.4 2.1 -6.5 0.101 -6.740 7.198 31
C5 175.6 -149.6 73.1 -0.3 0.4 2.3 -0.741 1.995 -3.017 3
C6 91.4 -44.8 17.9 -5.6 0.9 -2.9 4.498 -2.438 0.801 15
C7 -41.1 -27.8 68.8 -2.9 -1.8 -5.8 0.865 -0.587 1.955 6
C8 -149.2 6.2 4.4 -1.4 -4.6 -1.3 -3.144 2.174 -3.705 0
Si9 -157.7 27.6 -186.0 0.7 -3.9 -5.7 -0.673 2.229 2.413 11
C10 -280.3 36.8 70.6 -2.7 3.6 -5.1 -0.695 -3.181 1.225 8
C11 -290.3 75.1 217.5 -4.8 0.2 -2.1 3.616 -1.898 5.461 15
C12 -318.6 174.2 118.4 -0.3 -0.1 6.9 -2.177 3.629 -5.085 17
C13 151.6 40.9 -77.4 0.4 3.0 0.0 -1.497 0.366 0.671 0
C14 281.0 21.1 -122.3 2.4 5.3 5.0 -0.963 -1.655 0.943 3
H15 365.5 -260.6 61.7 2.5 -5.9 2.1 -2.237 3.271 -2.106 15
H16 139.9 -219.0 147.5 3.9 -5.1 -0.8 -0.253 0.165 0.158 1
H17 -55.5 -49.5 172.0 -6.8 -3.0 -8.8 0.354 -0.218 1.518 8
H18 -296.1 -3.6 -215.6 0.5 -0.5 3.3 -0.696 -0.269 -0.567 1
H19 -65.9 -57.1 -253.4 -2.4 -0.9 -2.2 1.091 -0.924 -0.961 0
H20 -135.4 174.3 -217.1 -2.3 2.7 3.3 -0.014 -1.012 -0.100 2
H21 -360.6 -34.3 40.6 -1.6 -5.4 0.5 0.700 1.548 0.012 5
H22 -364.1 31.4 292.3 2.6 -4.2 13.6 1.218 1.072 -2.478 18
H23 -189.2 93.4 270.7 4.0 3.7 -2.8 -2.757 -0.784 -1.418 5
H24 -423.6 203.3 91.4 -2.2 0.6 -5.7 1.871 -0.287 0.933 5
H25 -242.8 250.7 87.6 2.9 -1.3 -5.3 -1.290 -0.989 1.328 5
H26 88.4 126.3 -107.0 -6.0 3.4 5.8 1.149 -0.604 -0.292 5
H27 324.4 80.0 -198.2 4.3 -1.0 4.6 0.510 1.310 -0.929 2

Sum of the work: 250 zJ. Energy above the relaxed shape: 257 zJ

## C[Si](C)(C)[C@H]1CCC=C1C#N

atom x y z dx dy dz Fx Fy Fz work
C1 189.7 -73.9 -33.2 2.5 -0.4 -5.5 0.427 1.083 3.233 9
Si2 55.4 -25.4 96.0 -0.5 -1.9 0.4 1.142 0.629 -1.848 1
C3 -2.6 -171.0 189.9 -0.8 1.4 -2.0 2.437 -0.832 1.157 3
C4 122.1 103.8 212.7 -2.0 -1.4 0.0 -5.511 -1.112 1.839 -6
C5 -85.0 54.4 -0.5 4.4 -0.4 -2.5 -2.677 1.674 1.596 8
C6 -41.3 176.4 -92.2 5.1 5.8 -0.3 -5.490 -7.201 -2.282 35
C7 -37.6 106.3 -232.1 -1.8 -2.1 0.4 -3.164 1.899 0.958 -1
C8 -134.9 -7.7 -229.2 -10.0 4.3 -5.9 2.756 1.342 4.031 23
C9 -157.1 -35.5 -100.5 -2.3 4.5 -4.9 -0.738 -1.542 1.839 7
C10 -234.4 -151.2 -57.5 1.5 -1.1 -3.1 -2.692 -1.639 1.848 4
N11 -306.8 -234.2 -12.8 -5.5 4.1 4.6 3.060 2.964 -1.892 7
H12 225.4 18.6 -81.9 -4.4 5.5 -3.3 0.195 -0.832 0.366 3
H13 271.6 -124.3 27.1 2.8 1.1 4.4 -1.149 0.820 -1.781 5
H14 146.1 -138.3 -106.5 -0.7 2.6 -3.1 -0.041 -0.963 -0.749 0
H15 -79.4 -150.4 259.5 1.1 -4.7 -3.2 -1.215 0.832 1.443 5
H16 82.6 -215.7 246.2 1.5 -1.1 -2.6 -0.753 0.607 -0.386 0
H17 -41.4 -249.9 131.8 -0.2 0.6 4.9 -0.595 -1.396 -1.671 4
H18 41.3 138.3 287.4 -6.6 0.0 4.0 1.996 -1.299 -1.401 9
H19 155.1 190.8 171.2 -5.9 -2.1 11.6 1.001 4.012 -2.849 24
H20 207.1 71.6 261.5 0.0 7.5 -9.0 2.539 -1.816 2.469 18
H21 -159.6 90.8 82.7 2.0 1.7 6.0 1.821 -0.966 -2.292 6
H22 45.3 218.5 -65.8 -1.0 -0.3 -4.7 5.121 2.794 1.527 7
H23 -123.5 241.1 -95.4 0.8 -5.8 -2.8 -1.399 2.213 0.347 7
H24 -68.7 170.4 -309.6 -1.9 -7.0 1.4 -0.111 1.994 -1.544 8
H25 59.0 79.6 -251.3 -7.4 2.2 4.6 4.063 -1.927 -1.227 20
H26 -154.9 -76.0 -303.9 2.5 -5.3 4.1 -1.018 -1.334 -2.731 3

Sum of the work: 209 zJ. Energy above the relaxed shape: 208 zJ